# Calculated conformers (gas phase, atoms numbered as in the SMILES, hydrogens last, ±0.1 kcal/mol)

## CC(C)[C@@H]1CN[C@H]2NCOC[C@@H]21

| conformer | shape | relative energy (kcal/mol) |
| --- | --- | --- |
| 1 | C1-C2-C4-C5 -176°; N6 on C7 equatorial; C4 on C12 equatorial | 0.00 |
| 2 | C1-C2-C4-C5 -69°; N6 on C7 equatorial; C4 on C12 equatorial | 0.28 |
| 3 | C1-C2-C4-C5 63°; N6 on C7 equatorial; C4 on C12 equatorial | 0.78 |
| 4 | C1-C2-C4-C5 -51° | 1.80 |
| 5 | C1-C2-C4-C5 -175°; N6 on C7 equatorial; C4 on C12 equatorial | 2.78 |

## CC(C)[C@@H]1CN[C@H]2NCOC[C@H]21

| conformer | shape | relative energy (kcal/mol) |
| --- | --- | --- |
| 1 | C1-C2-C4-C5 -67°; N6 on C7 equatorial; C4 on C12 axial | 0.00 |
| 2 | C1-C2-C4-C5 55°; N6 on C7 equatorial; C4 on C12 axial | 0.48 |
| 3 | C1-C2-C4-C5 -57° | 2.47 |
| 4 | C1-C2-C4-C5 -173° | 4.12 |
| 5 | C1-C2-C4-C5 58° | 4.18 |

## CC(C)[C@@H]1CNC[C@@](CCS(=O)(=O)c2nc(F)no2)(C(C)C)C1

| conformer | shape | relative energy (kcal/mol) |
| --- | --- | --- |
| 1 | C1-C2-C4-C5 -172°; C7-C8-C9-C10 -177°; C8-C9-C10-S11 159°; C9-C10-S11-O12 48°; C10-S11-C14-N15 122°; C2 on C4 equatorial; C9 on C8 equatorial; C20 on C8 axial | 0.00 |
| 2 | C1-C2-C4-C5 -178°; C7-C8-C9-C10 65°; C8-C9-C10-S11 -172°; C9-C10-S11-O12 71°; C10-S11-C14-N15 8°; C2 on C4 equatorial; C9 on C8 equatorial; C20 on C8 axial | 0.29 |
| 3 | C1-C2-C4-C5 -58°; C7-C8-C9-C10 -178°; C8-C9-C10-S11 150°; C9-C10-S11-O12 -177°; C10-S11-C14-N15 119°; C2 on C4 equatorial; C9 on C8 equatorial; C20 on C8 axial | 1.08 |
| 4 | C1-C2-C4-C5 54°; C7-C8-C9-C10 65°; C8-C9-C10-S11 -172°; C9-C10-S11-O12 -178°; C10-S11-C14-N15 -39°; C2 on C4 equatorial; C9 on C8 equatorial; C20 on C8 axial | 1.58 |
| 5 | C1-C2-C4-C5 75°; C7-C8-C9-C10 -175°; C8-C9-C10-S11 163°; C9-C10-S11-O12 47°; C10-S11-C14-N15 -45° | 1.88 |

## CC(C)[C@@H]1CNC[C@](CCS(=O)(=O)c2nc(F)no2)(C(C)C)C1

| conformer | shape | relative energy (kcal/mol) |
| --- | --- | --- |
| 1 | C1-C2-C4-C5 -177°; C7-C8-C9-C10 178°; C8-C9-C10-S11 -172°; C9-C10-S11-O12 174°; C10-S11-C14-N15 -124°; C2 on C4 equatorial; C9 on C8 axial; C20 on C8 equatorial | 0.00 |
| 2 | C1-C2-C4-C5 -178°; C7-C8-C9-C10 175°; C8-C9-C10-S11 170°; C9-C10-S11-O12 -71°; C10-S11-C14-N15 -23°; C2 on C4 equatorial; C9 on C8 axial; C20 on C8 equatorial | 1.13 |
| 3 | C1-C2-C4-C5 70°; C7-C8-C9-C10 154°; C8-C9-C10-S11 171°; C9-C10-S11-O12 -66°; C10-S11-C14-N15 12°; C2 on C4 equatorial; C9 on C8 axial; C20 on C8 equatorial | 2.60 |
| 4 | C1-C2-C4-C5 67°; C7-C8-C9-C10 68°; C8-C9-C10-S11 -167°; C9-C10-S11-O12 -40°; C10-S11-C14-N15 -91°; C2 on C4 equatorial; C9 on C8 axial; C20 on C8 equatorial | 2.89 |
| 5 | C1-C2-C4-C5 -67°; C7-C8-C9-C10 -64°; C8-C9-C10-S11 175°; C9-C10-S11-O12 -69°; C10-S11-C14-N15 -175°; C2 on C4 equatorial; C9 on C8 axial; C20 on C8 equatorial | 4.38 |

## CC(C)[C@@H]1CNC[C@H]1C(C)(C)C

| conformer | shape | relative energy (kcal/mol) |
| --- | --- | --- |
| 1 | C1-C2-C4-C5 -74°; C7-C8-C9-C10 -176° | 0.00 |
| 2 | C1-C2-C4-C5 59°; C7-C8-C9-C10 54° | 0.41 |
| 3 | C1-C2-C4-C5 178°; C7-C8-C9-C10 65° | 0.82 |
| 4 | C1-C2-C4-C5 57°; C7-C8-C9-C10 -174° | 1.23 |

## CC(C)[C@@H]1CNC[C@@H]2OC[C@@H](Oc3ccccc3)CS[C@@]21C=O

| conformer | shape | relative energy (kcal/mol) |
| --- | --- | --- |
| 1 | C1-C2-C4-C5 -93°; C10-C11-O12-C13 -80°; C11-O12-C13-C14 1°; S20-C21-C22-O23 -20°; C2 on C4 equatorial; O9 on C8 equatorial; S20 on C21 axial; C22 on C21 equatorial | 0.00 |
| 2 | C1-C2-C4-C5 -88°; C10-C11-O12-C13 -76°; C11-O12-C13-C14 1°; S20-C21-C22-O23 163°; C2 on C4 equatorial; O9 on C8 equatorial; S20 on C21 axial; C22 on C21 equatorial | 0.08 |
| 3 | C1-C2-C4-C5 -89°; C10-C11-O12-C13 -73°; C11-O12-C13-C14 -4°; S20-C21-C22-O23 -174°; C2 on C4 equatorial; O9 on C8 equatorial; S20 on C21 axial; C22 on C21 equatorial | 0.31 |
| 4 | C1-C2-C4-C5 177°; C10-C11-O12-C13 65°; C11-O12-C13-C14 -10°; S20-C21-C22-O23 -180°; C2 on C4 equatorial; O9 on C8 equatorial; S20 on C21 axial; C22 on C21 equatorial | 1.06 |
| 5 | C1-C2-C4-C5 -88°; C10-C11-O12-C13 66°; C11-O12-C13-C14 -11°; S20-C21-C22-O23 163°; C2 on C4 equatorial; O9 on C8 equatorial; S20 on C21 axial; C22 on C21 equatorial | 1.18 |